## Calculated deprotonation enthalpies (gas phase, 298.15 K, from a machine-learned potential, ±0.5 kcal/mol)

### NC(=O)c1cc(F)on1

ion formed: atom | deprotonation enthalpy (kcal/mol)
[NH-]C(=O)c1cc(F)on1: N | 350.4

### NC(=O)c1cc(OC(F)(F)F)on1

[NH-]C(=O)c1cc(OC(F)(F)F)on1: N | 348.9

### NC(=O)c1ccno1

[NH-]C(=O)c1ccno1: N | 350.1

### NCc1cc(Br)on1

[NH-]Cc1cc(Br)on1: N | 382.3

### NCc1cc(C(N)=O)on1

[NH-]C(=O)c1cc(CN)no1: N | 349.4
[NH-]Cc1cc(C(N)=O)on1: N | 382.1

### NCc1cc(CC(=O)O)on1

NCc1cc(CC(=O)[O-])on1: O | 332.8
NCc1cc([CH-]C(=O)O)on1: C | 338.7
[NH-]Cc1cc(CC(=O)O)on1: N | 380.4

### NCc1cc(CO)on1

NCc1cc(C[O-])on1: O | 361.7
[NH-]Cc1cc(CO)on1: N | 384.7

### NCc1cc(N)no1

[NH-]c1cc(CN)on1: N | 361.9
[NH-]Cc1cc(N)no1: N | 385.8

### NCc1cc([N+](=O)[O-])on1

[NH-]Cc1cc([N+](=O)[O-])on1: N | 372.9

### NCc1ccno1

[NH-]Cc1ccno1: N | 384.6

### Nc1cc(-c2ccc([N+](=O)[O-])cc2)no1

[NH-]c1cc(-c2ccc([N+](=O)[O-])cc2)no1: N | 340.9

### Nc1cc(Br)on1

[NH-]c1cc(Br)on1: N | 355.7